Conformers, computed (isolated molecules, atoms numbered as in the SMILES, hydrogens last, from a machine-learned potential, ±0.4 kJ/mol)

**c1ccc2c(c1)SCC[C@H]1CNCCCC[C@@H]21**

conformer: shape | energy above the lowest (kJ/mol)
1: differs in other angles | 0.00
2: differs in other angles | 8.42
3: differs in other angles | 9.92
4: differs in other angles | 11.02
5: differs in other angles | 26.34

**CN(c1cnncn1)[C@H]1CCC[C@H]2C[C@H]21**

1: C1-N2-C3-C4 -6°; C1-N2-C9-C10 -73° | 0.00
2: C1-N2-C3-C4 -9°; C1-N2-C9-C10 -79° | 0.00
3: C1-N2-C3-C4 171°; C1-N2-C9-C10 -86° | 1.88
4: C1-N2-C3-C4 -9°; C1-N2-C9-C10 -78° | 6.11

**CN(c1cnncn1)[C@H]1CCC[C@H]2C[C@@H]21**

1: C1-N2-C3-C4 6°; C1-N2-C9-C10 -58° | 0.00
2: C1-N2-C3-C4 -167°; C1-N2-C9-C10 -50° | 2.43
3: C1-N2-C3-C4 -169°; C1-N2-C9-C10 -40° | 2.69
4: C1-N2-C3-C4 -169°; C1-N2-C9-C10 -128° | 5.31

**CN(c1cnncn1)[C@H]1CCC[C@@H]2C[C@H]21**

1: C1-N2-C3-C4 172°; C1-N2-C9-C10 6°; N2 on C9 axial; C14 on C13 equatorial; C14 on C15 equatorial | 0.00
2: C1-N2-C3-C4 177°; C1-N2-C9-C10 -5°; N2 on C9 axial; C14 on C13 equatorial; C14 on C15 equatorial | 0.63
3: C1-N2-C3-C4 -4°; C1-N2-C9-C10 -9°; N2 on C9 axial; C14 on C13 equatorial; C14 on C15 equatorial | 7.00
4: C1-N2-C3-C4 155°; C1-N2-C9-C10 32° | 17.94
5: C1-N2-C3-C4 -152°; C1-N2-C9-C10 -140°; N2 on C9 axial; C14 on C13 equatorial; C14 on C15 equatorial | 18.64

**CN(/C=C\C1CCC1)C[C@H]1CO1**

1: C1-N2-C3-C4 12°; C3-C4-C5-C6 147°; C1-N2-C9-C10 -81°; N2-C9-C10-C11 -20° | 0.00
2: C1-N2-C3-C4 166°; C3-C4-C5-C6 -156°; C1-N2-C9-C10 -82°; N2-C9-C10-C11 -20° | 0.15
3: C1-N2-C3-C4 2°; C3-C4-C5-C6 -152°; C1-N2-C9-C10 69°; N2-C9-C10-C11 -149° | 0.38
4: C1-N2-C3-C4 169°; C3-C4-C5-C6 -144°; C1-N2-C9-C10 -80°; N2-C9-C10-C11 100° | 1.36
5: C1-N2-C3-C4 168°; C3-C4-C5-C6 -144°; C1-N2-C9-C10 62°; N2-C9-C10-C11 -152° | 3.77

**Cl[C@H]1CO[C@H]2CC[C@H]3O[C@H](/C=C/c4cccnn4)CC[C@@H]3[C@H]12**

1: O9-C10-C11-C12 -8°; C11-C12-C13-C14 179° | 0.00
2: O9-C10-C11-C12 123°; C11-C12-C13-C14 7° | 3.44
3: O9-C10-C11-C12 120°; C11-C12-C13-C14 175° | 4.17
4: O9-C10-C11-C12 -5°; C11-C12-C13-C14 11° | 4.24
5: O9-C10-C11-C12 -136°; C11-C12-C13-C14 -1° | 6.78